**Enthalpies of isomers (computed, gas phase, 298.15 K, ±0.2 kcal/mol)**

**C11H10N2O3**

{"isomer": "C#C[C@H]1COC[C@H]1OC(=O)c1ccnnc1", "delta_h_relative_to_the_lowest_isomer_listed_kcal_per_mol": 0.0}
{"isomer": "C#C[C@H]1COC[C@@H]1OC(=O)c1ccnnc1", "delta_h_relative_to_the_lowest_isomer_listed_kcal_per_mol": 0.0}

**C5H11NO**

{"isomer": "C/N=C\\CCOC", "delta_h_relative_to_the_lowest_isomer_listed_kcal_per_mol": 4.2}
{"isomer": "C/N=C/CCOC", "delta_h_relative_to_the_lowest_isomer_listed_kcal_per_mol": 0.0}